Reaction thermochemistry (calculated, isolated molecules, 298.15 K, machine-learned potential, ±3 kJ/mol):

reaction: reaction enthalpy (kJ/mol) | Gibbs energy of reaction (kJ/mol)
- CN(c1ccn[nH]1)C1CC(C(C)(C)C)CNCCC1N + chlorine, ClCl -> CN(c1ccn[nH]1)C1(Cl)CC(C(C)(C)C)CNCCC1N + hydrogen chloride, Cl: -114 | -111
- CN(c1ccn[nH]1)C1CC(C(C)(C)C)CNCCC1N + nitric acid, O[N+](=O)[O-] -> CN(c1cc([N+](=O)[O-])n[nH]1)C1CC(C(C)(C)C)CNCCC1N + water, O: -117 | -112
- CN(c1ccn[nH]1)C1CC(C(C)(C)C)CNCCC1N + methane, C -> ethane, CC + CC(C)C1CNCCC(N)C(N(C)c2ccn[nH]2)C1: 34 | 28
- CN(c1ccn[nH]1)C1CC(C(C)(C)C)CNCCC1N + nitric acid, O[N+](=O)[O-] -> CN(c1[nH]ncc1[N+](=O)[O-])C1CC(C(C)(C)C)CNCCC1N + water, O: -121 | -116
- CN(c1ccn[nH]1)C1CC(C(C)(C)C)CNCCC1N + methane, C -> isobutane, CC(C)C + CC1CNCCC(N)C(N(C)c2ccn[nH]2)C1: 32 | 14
- CN(c1ccn[nH]1)C1CC(C(C)(C)C)CNCCC1N + chlorine, ClCl -> CN(c1cc(Cl)n[nH]1)C1CC(C(C)(C)C)CNCCC1N + hydrogen chloride, Cl: -114 | -115
- CN(c1ccn[nH]1)C1CC(C(C)(C)C)CNCCC1N + chlorine, ClCl -> CN(c1[nH]ncc1Cl)C1CC(C(C)(C)C)CNCCC1N + hydrogen chloride, Cl: -104 | -104
- CN(c1ccn[nH]1)C1CC(C(C)(C)C)CNCCC1N + chlorine, ClCl -> CN(c1ccn[nH]1)C1CC(Cl)(C(C)(C)C)CNCCC1N + hydrogen chloride, Cl: -119 | -118
- CC(=O)NCCCCC#N + water, O -> CC(=O)NCCCCC(N)=O: -78 | -31
- CC(=O)NCCCCC#N + water, O -> acetic acid, CC(=O)O + N#CCCCCN: 28 | 21
- CC(=O)NCCCCC#N + chlorine, ClCl -> N#CCCCCNC(=O)CCl + hydrogen chloride, Cl: -115 | -110
- CC(=O)NCCCCC#N + chlorine, ClCl -> CC(=O)NCCC(Cl)CC#N + hydrogen chloride, Cl: -126 | -123
- CC(=O)NCCCCC#N + methane, C -> CCC#N + CCCNC(C)=O: 18 | 5
- CSC(=O)Cc1ccc(Cl)cc1 + methane, C -> CCc1ccc(Cl)cc1 + CSC=O: 38 | 28
- CSC(=O)Cc1ccc(Cl)cc1 + nitric acid, O[N+](=O)[O-] -> CSC(=O)Cc1ccc(Cl)cc1[N+](=O)[O-] + water, O: -114 | -105
- CSC(=O)Cc1ccc(Cl)cc1 + nitric acid, O[N+](=O)[O-] -> CSC(=O)Cc1ccc(Cl)c([N+](=O)[O-])c1 + water, O: -97 | -91
- CSC(=O)Cc1ccc(Cl)cc1 + chlorine, ClCl -> CSC(=O)Cc1ccc(Cl)c(Cl)c1 + hydrogen chloride, Cl: -114 | -111
- CSC(=O)Cc1ccc(Cl)cc1 + hydrogen peroxide, OO -> CS(=O)C(=O)Cc1ccc(Cl)cc1 + water, O: -176 | -169
- CSC(=O)Cc1ccc(Cl)cc1 + methane, C -> CSC(C)=O + Cc1ccc(Cl)cc1: 8 | -7
- CSC(=O)Cc1ccc(Cl)cc1 + chlorine, ClCl -> O=C(Cc1ccc(Cl)cc1)SCCl + hydrogen chloride, Cl: -104 | -99
- CSC(=O)Cc1ccc(Cl)cc1 + chlorine, ClCl -> CSC(=O)C(Cl)c1ccc(Cl)cc1 + hydrogen chloride, Cl: -106 | -103